Enthalpies of homolysis (computed, isolated molecules, 298.15 K, ±0.02 eV)

CC(=O)CN(C)C=O:

bond: radicals formed | enthalpy of homolysis (eV)
- C-C: methyl radical, [CH3] + CN(C=O)C[C]=O | 3.702
- C-C: acetyl radical, C[C]=O + [CH2]N(C)C=O | 3.305
- C-N: [CH2]C(C)=O + C[N]C=O | 3.792
- C-N: CC(=O)C[N]C=O + methyl radical, [CH3] | 4.036
- C-N: C[N]CC(C)=O + formyl radical, [CH]=O | 4.088
- C-H: [CH2]C(=O)CN(C)C=O + hydrogen atom, [H] | 4.179
- C-H: CC(=O)[CH]N(C)C=O + hydrogen atom, [H] | 3.643
- C-H: [CH2]N(C=O)CC(C)=O + hydrogen atom, [H] | 4.089
- C-H: CC(=O)CN(C)[C]=O + hydrogen atom, [H] | 4.130

CC(=O)OCN(C)C=O:

- C-C: methyl radical, [CH3] + CN(C=O)CO[C]=O | 4.108
- C-O: acetyl radical, C[C]=O + CN(C=O)C[O] | 4.350
- C-O: CC([O])=O + [CH2]N(C)C=O | 3.662
- C-N: [CH2]OC(C)=O + C[N]C=O | 4.148
- C-N: CC(=O)OC[N]C=O + methyl radical, [CH3] | 4.129
- C-N: C[N]COC(C)=O + formyl radical, [CH]=O | 4.122
- C-H: [CH2]C(=O)OCN(C)C=O + hydrogen atom, [H] | 4.360
- C-H: CC(=O)O[CH]N(C)C=O + hydrogen atom, [H] | 4.237
- C-H: [CH2]N(C=O)COC(C)=O + hydrogen atom, [H] | 4.105
- C-H: CC(=O)OCN(C)[C]=O + hydrogen atom, [H] | 4.150

CC(C)CN(C)C=O:

- C-C: methyl radical, [CH3] + C[CH]CN(C)C=O | 3.845
- C-C: isopropyl radical, C[CH]C + [CH2]N(C)C=O | 3.533
- C-N: [CH2]C(C)C + C[N]C=O | 4.079
- C-N: CC(C)C[N]C=O + methyl radical, [CH3] | 3.998
- C-N: C[N]CC(C)C + formyl radical, [CH]=O | 4.061
- C-H: [CH2]C(C)CN(C)C=O + hydrogen atom, [H] | 4.431
- C-H: C[C](C)CN(C)C=O + hydrogen atom, [H] | 4.203
- C-H: CC(C)[CH]N(C)C=O + hydrogen atom, [H] | 4.096
- C-H: [CH2]N(C=O)CC(C)C + hydrogen atom, [H] | 4.025
- C-H: CC(C)CN(C)[C]=O + hydrogen atom, [H] | 4.082

CC(C)CN(C=O)CO:

- C-C: methyl radical, [CH3] + C[CH]CN(C=O)CO | 3.879
- C-C: isopropyl radical, C[CH]C + [CH2]N(C=O)CO | 3.610
- C-N: [CH2]C(C)C + O=C[N]CO | 4.156
- C-N: CC(C)C[N]CO + formyl radical, [CH]=O | 4.138
- C-N: CC(C)C[N]C=O + [CH2]O | 4.137
- C-O: [CH2]N(C=O)CC(C)C + hydroxyl radical, [OH] | 3.983
- C-H: [CH2]C(C)CN(C=O)CO + hydrogen atom, [H] | 4.420
- C-H: C[C](C)CN(C=O)CO + hydrogen atom, [H] | 4.218
- C-H: CC(C)[CH]N(C=O)CO + hydrogen atom, [H] | 4.150
- C-H: CC(C)CN([C]=O)CO + hydrogen atom, [H] | 4.141
- C-H: CC(C)CN([CH]O)C=O + hydrogen atom, [H] | 3.988
- O-H: CC(C)CN(C=O)C[O] + hydrogen atom, [H] | 4.664